## Enthalpies of isomers of C10H12F2N2 (calculated, gas phase, 298.15 K, ±1 kJ/mol)

isomer: ΔH relative to the lowest isomer listed (kJ/mol)
C/N=C(/Cc1ccc(N)cc1)C(F)F: 16
C/N=C(\Cc1ccc(N)cc1)C(F)F: 0